**Tautomers (computed, isolated molecules, 298.15 K, ±1.9 kJ/mol)**

tautomer A: tautomer B, ΔH (A to B) (kJ/mol), ΔG (A to B) (kJ/mol)
C#CCC(CO)CC=C(O)O: C#CCC(CO)CCC(=O)O, -107.5, -105.8
C=CCC(C=C(O)OC)CO: C=CCC(CO)CC(=O)OC, -103.1, -98.7
CC(O)=C(C)CO: CC(=O)C(C)CO, -45.1, -44.6
C=C(O)C(C)CO: CC(=O)C(C)CO, -52.1, -55.3
CC(O)=CC(C)CO: CC(=O)CC(C)CO, -37.6, -40.0
C=C(O)CC(C)CO: CC(=O)CC(C)CO, -50.2, -55.1
C=C(O)CC(C=C(C)O)CO: CC(=O)CC(CO)CC(C)=O, -91.5, -95.6
C=C(O)CC(CO)CC(C)=O: CC(=O)CC(CO)CC(C)=O, -45.8, -50.3
CC(=O)CC(C=C(C)O)CO: CC(=O)CC(CO)CC(C)=O, -40.4, -42.3
CC(O)=CC(C=C(C)O)CO: CC(=O)CC(CO)CC(C)=O, -71.4, -78.6
CC(O)=CC(CO)CCN: CC(=O)CC(CO)CCN, -47.3, -48.2
C=C(O)CC(CO)CCN: CC(=O)CC(CO)CCN, -37.7, -46.6
CC(O)=CC(CO)=[N+]([O-])O: CC(=O)CC(CO)[N+](=O)[O-], -60.2, -63.7
CC(O)=CC(CO)[N+](=O)[O-]: CC(=O)CC(CO)[N+](=O)[O-], -47.6, -48.4
C=C(O)C=C(CO)[NH+]([O-])O: CC(=O)CC(CO)[N+](=O)[O-], -179.5, -183.4
C=C(O)CC(CO)=[N+]([O-])O: CC(=O)CC(CO)[N+](=O)[O-], -95.5, -98.7
CC(O)=CC(CO)c1ccc(C#N)cc1: CC(=O)CC(CO)c1ccc(C#N)cc1, -34.3, -36.4
C=C(O)CC(CO)c1ccc(C#N)cc1: CC(=O)CC(CO)c1ccc(C#N)cc1, -49.8, -52.4